# Computed reaction thermochemistry (isolated molecules, 298.15 K, ±0.03 eV)

reaction                                                                                                                  type                                             reaction enthalpy (eV)  Gibbs energy of reaction (eV)  log10 K
c1ncc2cc[nH]c2n1 + chlorine (ClCl) -> Clc1ncnc2[nH]ccc12 + hydrogen chloride (Cl)                                         chlorination of the aromatic ring                -1.383                  -1.361                         23.0
c1ncc2cc[nH]c2n1 + nitric acid (O[N+](=O)[O-]) -> O=[N+]([O-])c1c[nH]c2ncncc12 + water (O)                                nitration of the aromatic ring with nitric acid  -1.241                  -1.181                         20.0
c1ncc2cc[nH]c2n1 + nitric acid (O[N+](=O)[O-]) -> O=[N+]([O-])c1ncnc2[nH]ccc12 + water (O)                                nitration of the aromatic ring with nitric acid  -1.223                  -1.164                         19.7
c1ncc2cc[nH]c2n1 + chlorine (ClCl) -> Clc1ncc2cc[nH]c2n1 + hydrogen chloride (Cl)                                         chlorination of the aromatic ring                -1.292                  -1.270                         21.5
c1ncc2cn[nH]c2n1 + nitric acid (O[N+](=O)[O-]) -> O=[N+]([O-])c1ncc2cn[nH]c2n1 + water (O)                                nitration of the aromatic ring with nitric acid  -1.039                  -0.984                         16.6
c1ncc2cn[nH]c2n1 + nitric acid (O[N+](=O)[O-]) -> O=[N+]([O-])c1ncnc2[nH]ncc12 + water (O)                                nitration of the aromatic ring with nitric acid  -1.156                  -1.099                         18.6
c1ncc2cn[nH]c2n1 + chlorine (ClCl) -> Clc1ncnc2[nH]ncc12 + hydrogen chloride (Cl)                                         chlorination of the aromatic ring                -1.357                  -1.336                         22.6
c1ncc2cn[nH]c2n1 + chlorine (ClCl) -> Clc1ncc2cn[nH]c2n1 + hydrogen chloride (Cl)                                         chlorination of the aromatic ring                -1.272                  -1.250                         21.1
c1ncc2n[nH]nc2n1 + chlorine (ClCl) -> Clc1ncc2n[nH]nc2n1 + hydrogen chloride (Cl)                                         chlorination of the aromatic ring                -1.254                  -1.232                         20.8
c1ncc2n[nH]nc2n1 + nitric acid (O[N+](=O)[O-]) -> O=[N+]([O-])c1ncc2n[nH]nc2n1 + water (O)                                nitration of the aromatic ring with nitric acid  -0.994                  -0.939                         15.9
c1ncc2n[nH]nc2n1 + nitric acid (O[N+](=O)[O-]) -> O=[N+]([O-])c1ncnc2n[nH]nc12 + water (O)                                nitration of the aromatic ring with nitric acid  -0.967                  -0.918                         15.5
c1ncc2n[nH]nc2n1 + chlorine (ClCl) -> Clc1ncnc2n[nH]nc12 + hydrogen chloride (Cl)                                         chlorination of the aromatic ring                -1.307                  -1.287                         21.8
c1ncc2nc(CCCC34CCCC3OCC4)ncc2n1 + nitric acid (O[N+](=O)[O-]) -> O=[N+]([O-])c1ncc2nc(CCCC34CCCC3OCC4)ncc2n1 + water (O)  nitration of the aromatic ring with nitric acid  -0.985                  -0.929                         15.7
c1ncc2nc(CCCC34CCCC3OCC4)ncc2n1 + chlorine (ClCl) -> ClC1CCC2OCCC12CCCc1ncc2ncncc2n1 + hydrogen chloride (Cl)             chlorination of a saturated carbon               -1.323                  -1.288                         21.8
c1ncc2nc(CCCC34CCCC3OCC4)ncc2n1 + chlorine (ClCl) -> Clc1ncc2nc(CCCC34CCCC3OCC4)ncc2n1 + hydrogen chloride (Cl)           chlorination of the aromatic ring                -1.227                  -1.196                         20.2
c1ncc2nc(CCCC34CCCC3OCC4)ncc2n1 + chlorine (ClCl) -> Clc1nc(CCCC23CCCC2OCC3)nc2cncnc12 + hydrogen chloride (Cl)           chlorination of the aromatic ring                -1.267                  -1.238                         20.9
c1ncc2nc(CCCC34CCCC3OCC4)ncc2n1 + chlorine (ClCl) -> ClC(Cc1ncc2ncncc2n1)CC12CCCC1OCC2 + hydrogen chloride (Cl)           chlorination of a saturated carbon               -1.252                  -1.219                         20.6
c1ncc2nc(CCCC34CCCC3OCC4)ncc2n1 + methane (C) -> CC12CCCC1OCC2 + CCCc1ncc2ncncc2n1                                        exchange of groups with methane                  0.135                   -0.036                         0.6
c1ncc2nc(CCCC34CCCC3OCC4)ncc2n1 + nitric acid (O[N+](=O)[O-]) -> O=[N+]([O-])c1ncnc2cnc(CCCC34CCCC3OCC4)nc12 + water (O)  nitration of the aromatic ring with nitric acid  -0.970                  -0.917                         15.5
c1ncc2nc(CCCC34CCCC3OCC4)ncc2n1 + methane (C) -> CCC12CCCC1OCC2 + CCc1ncc2ncncc2n1                                        exchange of groups with methane                  0.154                   -0.009                         0.2
c1ncc2ncc3cn[nH]c3c2n1 + chlorine (ClCl) -> Clc1n[nH]c2c1cnc1cncnc12 + hydrogen chloride (Cl)                             chlorination of the aromatic ring                -1.164                  -1.146                         19.4
c1ncc2ncc3cn[nH]c3c2n1 + chlorine (ClCl) -> Clc1ncc2ncc3cn[nH]c3c2n1 + hydrogen chloride (Cl)                             chlorination of the aromatic ring                -1.278                  -1.257                         21.2
c1ncc2ncc3cn[nH]c3c2n1 + nitric acid (O[N+](=O)[O-]) -> O=[N+]([O-])c1nc2cncnc2c2[nH]ncc12 + water (O)                    nitration of the aromatic ring with nitric acid  -1.171                  -1.111                         18.8
c1ncc2ncc3cn[nH]c3c2n1 + nitric acid (O[N+](=O)[O-]) -> O=[N+]([O-])c1n[nH]c2c1cnc1cncnc12 + water (O)                    nitration of the aromatic ring with nitric acid  -1.041                  -0.985                         16.7
c1ncc2ncsc2n1 + chlorine (ClCl) -> Clc1nc2cncnc2s1 + hydrogen chloride (Cl)                                               chlorination of the aromatic ring                -1.185                  -1.166                         19.7
c1ncc2ncsc2n1 + nitric acid (O[N+](=O)[O-]) -> O=[N+]([O-])c1ncnc2scnc12 + water (O)                                      nitration of the aromatic ring with nitric acid  -0.962                  -0.921                         15.6
c1ncc2ncsc2n1 + nitric acid (O[N+](=O)[O-]) -> O=[N+]([O-])c1nc2cncnc2s1 + water (O)                                      nitration of the aromatic ring with nitric acid  -0.951                  -0.901                         15.2
c1ncc2ncsc2n1 + chlorine (ClCl) -> Clc1ncnc2scnc12 + hydrogen chloride (Cl)                                               chlorination of the aromatic ring                -1.279                  -1.258                         21.3
c1ncc2nnoc2n1 + nitric acid (O[N+](=O)[O-]) -> O=[N+]([O-])c1ncnc2onnc12 + water (O)                                      nitration of the aromatic ring with nitric acid  -0.875                  -0.827                         14.0
c1ncc2nnoc2n1 + chlorine (ClCl) -> Clc1ncc2nnoc2n1 + hydrogen chloride (Cl)                                               chlorination of the aromatic ring                -1.228                  -1.208                         20.4
c1ncc2nnoc2n1 + chlorine (ClCl) -> Clc1ncnc2onnc12 + hydrogen chloride (Cl)                                               chlorination of the aromatic ring                -1.253                  -1.232                         20.8
c1ncc2nnoc2n1 + nitric acid (O[N+](=O)[O-]) -> O=[N+]([O-])c1ncc2nnoc2n1 + water (O)                                      nitration of the aromatic ring with nitric acid  -0.908                  -0.855                         14.5